# Computed conformers (gas phase, atoms numbered as in the SMILES, hydrogens last, machine-learned potential, ±0.4 kJ/mol)

## CSCCN=[N+]=[N-]

conformer: shape | ΔE (kJ/mol)
1: C1-S2-C3-C4 70°; S2-C3-C4-N5 63°; C3-C4-N5-N6 -93° | 0.00
2: C1-S2-C3-C4 -78°; S2-C3-C4-N5 -179°; C3-C4-N5-N6 -74° | 0.26
3: C1-S2-C3-C4 75°; S2-C3-C4-N5 -180°; C3-C4-N5-N6 -177° | 1.54
4: C1-S2-C3-C4 85°; S2-C3-C4-N5 -68°; C3-C4-N5-N6 178° | 2.10
5: C1-S2-C3-C4 180°; S2-C3-C4-N5 -180°; C3-C4-N5-N6 179° | 4.26

## N#CCCCN=[N+]=[N-]

1: C2-C3-C4-C5 -61°; C3-C4-C5-N6 -61°; C4-C5-N6-N7 176° | 0.00
2: C2-C3-C4-C5 179°; C3-C4-C5-N6 61°; C4-C5-N6-N7 177° | 3.34
3: C2-C3-C4-C5 61°; C3-C4-C5-N6 178°; C4-C5-N6-N7 178° | 5.58
4: C2-C3-C4-C5 179°; C3-C4-C5-N6 -179°; C4-C5-N6-N7 -71° | 8.03
5: C2-C3-C4-C5 -78°; C3-C4-C5-N6 65°; C4-C5-N6-N7 -171° | 13.46

## [N-]=[N+]=NCCB(O)O

1: N2-N3-C4-C5 -65°; N3-C4-C5-B6 -61°; C4-C5-B6-O7 -49°; C5-B6-O7-H13 179°; C5-B6-O8-H14 -3° | 0.00
2: N2-N3-C4-C5 -60°; N3-C4-C5-B6 -177°; C4-C5-B6-O7 -1°; C5-B6-O7-H13 0°; C5-B6-O8-H14 -180° | 3.74
3: N2-N3-C4-C5 -110°; N3-C4-C5-B6 65°; C4-C5-B6-O7 16°; C5-B6-O7-H13 -180°; C5-B6-O8-H14 -178° | 8.98
4: N2-N3-C4-C5 -67°; N3-C4-C5-B6 -61°; C4-C5-B6-O7 -45°; C5-B6-O7-H13 179°; C5-B6-O8-H14 179° | 9.90

## [N-]=[N+]=NCCC(F)F

1: N2-N3-C4-C5 -179°; N3-C4-C5-C6 64°; C4-C5-C6-F7 179° | 0.00
2: N2-N3-C4-C5 -180°; N3-C4-C5-C6 -180°; C4-C5-C6-F7 59° | 3.55
3: N2-N3-C4-C5 -71°; N3-C4-C5-C6 -176°; C4-C5-C6-F7 -62° | 5.37
4: N2-N3-C4-C5 -100°; N3-C4-C5-C6 82°; C4-C5-C6-F7 61° | 6.75
5: N2-N3-C4-C5 -162°; N3-C4-C5-C6 83°; C4-C5-C6-F7 61° | 10.23

## [N-]=[N+]=NCCC(N)=O

1: N2-N3-C4-C5 103°; N3-C4-C5-C6 -68°; C4-C5-C6-N7 157°; C5-C6-N7-H13 -12° | 0.00
2: N2-N3-C4-C5 -178°; N3-C4-C5-C6 73°; C4-C5-C6-N7 -63°; C5-C6-N7-H13 13°; hydrogen bond N7-H···N3 2.22 Å | 1.90
3: N2-N3-C4-C5 -77°; N3-C4-C5-C6 -69°; C4-C5-C6-N7 33°; C5-C6-N7-H13 5°; hydrogen bond N7-H···N3 2.13 Å | 2.21
4: N2-N3-C4-C5 180°; N3-C4-C5-C6 -180°; C4-C5-C6-N7 179°; C5-C6-N7-H13 178° | 3.18

## [N-]=[N+]=NCCCCO

1: N2-N3-C4-C5 177°; N3-C4-C5-C6 77°; C4-C5-C6-C7 -56°; C5-C6-C7-O8 -53°; C6-C7-O8-H17 80°; hydrogen bond O8-H···N3 2.16 Å | 0.00
2: N2-N3-C4-C5 178°; N3-C4-C5-C6 -63°; C4-C5-C6-C7 -180°; C5-C6-C7-O8 61°; C6-C7-O8-H17 180° | 1.69
3: N2-N3-C4-C5 -178°; N3-C4-C5-C6 -57°; C4-C5-C6-C7 -56°; C5-C6-C7-O8 -55°; C6-C7-O8-H17 -177° | 2.29
4: N2-N3-C4-C5 -166°; N3-C4-C5-C6 -76°; C4-C5-C6-C7 71°; C5-C6-C7-O8 -77°; C6-C7-O8-H17 70°; hydrogen bond O8-H···N3 1.97 Å | 2.41
5: N2-N3-C4-C5 178°; N3-C4-C5-C6 57°; C4-C5-C6-C7 56°; C5-C6-C7-O8 53°; C6-C7-O8-H17 65° | 3.58